# Calculated bond strengths (isolated molecules, 298.15 K, from a machine-learned potential, ±2 kJ/mol)

## CSc1cccnc1C1CC1

{"bond": "C-S", "radicals_formed": "[CH3] + [S]c1cccnc1C1CC1", "bond_dissociation_enthalpy_kj_per_mol": 278.2}
{"bond": "C-S", "radicals_formed": "C[S] + [c]1cccnc1C1CC1", "bond_dissociation_enthalpy_kj_per_mol": 358.0}
{"bond": "C-H", "radicals_formed": "[CH2]Sc1cccnc1C1CC1 + [H]", "bond_dissociation_enthalpy_kj_per_mol": 395.8}
{"bond": "C-H", "radicals_formed": "CSc1cccnc1[C]1CC1 + [H]", "bond_dissociation_enthalpy_kj_per_mol": 423.0}
{"bond": "C-H", "radicals_formed": "CSc1cc[c]nc1C1CC1 + [H]", "bond_dissociation_enthalpy_kj_per_mol": 447.9}
{"bond": "C-H", "radicals_formed": "CSc1cccnc1C1[CH]C1 + [H]", "bond_dissociation_enthalpy_kj_per_mol": 456.0}
{"bond": "C-C", "radicals_formed": "CSc1[c]nccc1 + [CH]1CC1", "bond_dissociation_enthalpy_kj_per_mol": 456.4}
{"bond": "C-H", "radicals_formed": "CSc1[c]ccnc1C1CC1 + [H]", "bond_dissociation_enthalpy_kj_per_mol": 471.0}
{"bond": "C-H", "radicals_formed": "CSc1c[c]cnc1C1CC1 + [H]", "bond_dissociation_enthalpy_kj_per_mol": 474.5}

## CSc1cccnc1CN

{"bond": "C-S", "radicals_formed": "[CH3] + NCc1ncccc1[S]", "bond_dissociation_enthalpy_kj_per_mol": 285.0}
{"bond": "C-N", "radicals_formed": "[CH2]c1ncccc1SC + [NH2]", "bond_dissociation_enthalpy_kj_per_mol": 316.4}
{"bond": "C-H", "radicals_formed": "CSc1cccnc1[CH]N + [H]", "bond_dissociation_enthalpy_kj_per_mol": 319.2}
{"bond": "C-S", "radicals_formed": "C[S] + NCc1[c]cccn1", "bond_dissociation_enthalpy_kj_per_mol": 362.3}
{"bond": "C-C", "radicals_formed": "CSc1[c]nccc1 + [CH2]N", "bond_dissociation_enthalpy_kj_per_mol": 382.7}
{"bond": "C-H", "radicals_formed": "[CH2]Sc1cccnc1CN + [H]", "bond_dissociation_enthalpy_kj_per_mol": 395.7}
{"bond": "N-H", "radicals_formed": "CSc1cccnc1C[NH] + [H]", "bond_dissociation_enthalpy_kj_per_mol": 416.6}
{"bond": "C-H", "radicals_formed": "CSc1cc[c]nc1CN + [H]", "bond_dissociation_enthalpy_kj_per_mol": 452.1}
{"bond": "C-H", "radicals_formed": "CSc1[c]ccnc1CN + [H]", "bond_dissociation_enthalpy_kj_per_mol": 465.2}
{"bond": "C-H", "radicals_formed": "CSc1c[c]cnc1CN + [H]", "bond_dissociation_enthalpy_kj_per_mol": 474.1}

## CSc1cccnc1P(C)(C)=O

{"bond": "C-S", "radicals_formed": "[CH3] + CP(C)(=O)c1ncccc1[S]", "bond_dissociation_enthalpy_kj_per_mol": 297.2}
{"bond": "C-P", "radicals_formed": "CSc1cccnc1[P](C)=O + [CH3]", "bond_dissociation_enthalpy_kj_per_mol": 357.4}
{"bond": "C-S", "radicals_formed": "C[S] + CP(C)(=O)c1[c]cccn1", "bond_dissociation_enthalpy_kj_per_mol": 361.9}
{"bond": "C-P", "radicals_formed": "CSc1[c]nccc1 + C[P](C)=O", "bond_dissociation_enthalpy_kj_per_mol": 375.1}
{"bond": "C-H", "radicals_formed": "[CH2]Sc1cccnc1P(C)(C)=O + [H]", "bond_dissociation_enthalpy_kj_per_mol": 398.3}
{"bond": "C-H", "radicals_formed": "[CH2]P(C)(=O)c1ncccc1SC + [H]", "bond_dissociation_enthalpy_kj_per_mol": 428.1}
{"bond": "C-H", "radicals_formed": "CSc1cc[c]nc1P(C)(C)=O + [H]", "bond_dissociation_enthalpy_kj_per_mol": 450.5}
{"bond": "C-H", "radicals_formed": "CSc1[c]ccnc1P(C)(C)=O + [H]", "bond_dissociation_enthalpy_kj_per_mol": 468.5}
{"bond": "C-H", "radicals_formed": "CSc1c[c]cnc1P(C)(C)=O + [H]", "bond_dissociation_enthalpy_kj_per_mol": 472.3}